**Calculated tautomers (isolated molecules, 298.15 K, ±0.5 kcal/mol)**

{"tautomer_a": "NCCN=C(O)NC=CO", "tautomer_b": "NCCNC(=O)NCC=O", "delta_h_a_to_b_kcal_per_mol": -21.6, "delta_g_a_to_b_kcal_per_mol": -21.7}
{"tautomer_a": "NCCN=C(O)NCC=O", "tautomer_b": "NCCNC(=O)NCC=O", "delta_h_a_to_b_kcal_per_mol": -13.7, "delta_g_a_to_b_kcal_per_mol": -13.6}
{"tautomer_a": "NCCNC(O)=NC=CO", "tautomer_b": "NCCNC(=O)NCC=O", "delta_h_a_to_b_kcal_per_mol": -22.6, "delta_g_a_to_b_kcal_per_mol": -21.6}
{"tautomer_a": "NCCNC(=O)NC=CO", "tautomer_b": "NCCNC(=O)NCC=O", "delta_h_a_to_b_kcal_per_mol": -7.5, "delta_g_a_to_b_kcal_per_mol": -5.9}